## Computed conformers of C#CC/C=C\C=N (isolated molecules, atoms numbered as in the SMILES, hydrogens last, ±0.1 kcal/mol)

{"conformer": "1", "shape": "C2-C3-C4-C5 124°; C4-C5-C6-N7 179°", "relative_energy_kcal_per_mol": 0.00}
{"conformer": "2", "shape": "C2-C3-C4-C5 164°; C4-C5-C6-N7 11°", "relative_energy_kcal_per_mol": 0.87}
{"conformer": "3", "shape": "C2-C3-C4-C5 98°; C4-C5-C6-N7 -42°", "relative_energy_kcal_per_mol": 2.29}
{"conformer": "4", "shape": "C2-C3-C4-C5 139°; C4-C5-C6-N7 43°", "relative_energy_kcal_per_mol": 2.81}